Calculated conformers (gas phase, atoms numbered as in the SMILES, hydrogens last, ±0.4 kJ/mol):

C=CC[C@@H](O)/C=C\C(=O)OC(C)=O

conformer  shape                                                                                                                       relative energy (kJ/mol)
1          C1-C2-C3-C4 -105°; C2-C3-C4-O5 63°; C3-C4-O5-H20 -48°; C3-C4-C6-C7 82°; C6-C7-C8-O9 -6°                                     0.00
2          C1-C2-C3-C4 -122°; C2-C3-C4-O5 -59°; C3-C4-O5-H20 -166°; C3-C4-C6-C7 169°; C6-C7-C8-O9 16°; hydrogen bond O5-H···O9 2.01 Å  3.08
3          C1-C2-C3-C4 119°; C2-C3-C4-O5 176°; C3-C4-O5-H20 -166°; C3-C4-C6-C7 169°; C6-C7-C8-O9 16°; hydrogen bond O5-H···O9 2.03 Å   3.20
4          C1-C2-C3-C4 104°; C2-C3-C4-O5 -61°; C3-C4-O5-H20 40°; C3-C4-C6-C7 83°; C6-C7-C8-O9 -6°                                      6.27
5          C1-C2-C3-C4 116°; C2-C3-C4-O5 171°; C3-C4-O5-H20 -172°; C3-C4-C6-C7 98°; C6-C7-C8-O9 3°                                     7.43

C=CC[C@@H](O)/C=C\C(=O)c1ccc(N)cc1

conformer  shape                                                                                                                      relative energy (kJ/mol)
1          C1-C2-C3-C4 120°; C2-C3-C4-O5 176°; C3-C4-O5-H23 -171°; C3-C4-C6-C7 166°; C6-C7-C8-O9 26°; hydrogen bond O5-H···O9 1.95 Å  0.00
2          C1-C2-C3-C4 123°; C2-C3-C4-O5 63°; C3-C4-O5-H23 -171°; C3-C4-C6-C7 164°; C6-C7-C8-O9 27°; hydrogen bond O5-H···O9 1.97 Å   0.73
3          C1-C2-C3-C4 -6°; C2-C3-C4-O5 174°; C3-C4-O5-H23 -171°; C3-C4-C6-C7 166°; C6-C7-C8-O9 27°; hydrogen bond O5-H···O9 1.96 Å   3.00
4          C1-C2-C3-C4 116°; C2-C3-C4-O5 170°; C3-C4-O5-H23 68°; C3-C4-C6-C7 -72°; C6-C7-C8-O9 -16°; hydrogen bond O5-H···O9 1.80 Å   6.74

C=CC[C@@H](O)/C=C/C(=O)c1ccccc1

conformer  shape                                                                                        relative energy (kJ/mol)
1          C1-C2-C3-C4 104°; C2-C3-C4-O5 -62°; C3-C4-O5-H22 45°; C3-C4-C6-C7 -127°; C6-C7-C8-O9 -15°    0.00
2          C1-C2-C3-C4 16°; C2-C3-C4-O5 63°; C3-C4-O5-H22 -48°; C3-C4-C6-C7 -119°; C6-C7-C8-O9 8°       5.06
3          C1-C2-C3-C4 -121°; C2-C3-C4-O5 -60°; C3-C4-O5-H22 -176°; C3-C4-C6-C7 -109°; C6-C7-C8-O9 17°  6.35
4          C1-C2-C3-C4 -114°; C2-C3-C4-O5 177°; C3-C4-O5-H22 176°; C3-C4-C6-C7 117°; C6-C7-C8-O9 -8°    7.44
5          C1-C2-C3-C4 120°; C2-C3-C4-O5 61°; C3-C4-O5-H22 177°; C3-C4-C6-C7 119°; C6-C7-C8-O9 10°      7.74

C=CC[C@@H](O)/C=C/C(=O)c1cccs1

conformer  shape                                                                                       relative energy (kJ/mol)
1          C1-C2-C3-C4 104°; C2-C3-C4-O5 -62°; C3-C4-O5-H21 45°; C3-C4-C6-C7 -126°; C6-C7-C8-O9 -4°    0.00
2          C1-C2-C3-C4 14°; C2-C3-C4-O5 64°; C3-C4-O5-H21 -46°; C3-C4-C6-C7 -120°; C6-C7-C8-O9 0°      4.73
3          C1-C2-C3-C4 102°; C2-C3-C4-O5 -62°; C3-C4-O5-H21 46°; C3-C4-C6-C7 111°; C6-C7-C8-O9 4°      5.00
4          C1-C2-C3-C4 -121°; C2-C3-C4-O5 -61°; C3-C4-O5-H21 -175°; C3-C4-C6-C7 -112°; C6-C7-C8-O9 4°  6.47

C=CC[C@@H](O)/C=C\C=O

conformer  shape                                                                                                                      relative energy (kJ/mol)
1          C1-C2-C3-C4 -105°; C2-C3-C4-O5 63°; C3-C4-O5-H16 -48°; C3-C4-C6-C7 84°; C6-C7-C8-O9 -12°                                   0.00
2          C1-C2-C3-C4 118°; C2-C3-C4-O5 175°; C3-C4-O5-H16 -168°; C3-C4-C6-C7 173°; C6-C7-C8-O9 16°; hydrogen bond O5-H···O9 1.96 Å  1.53
3          C1-C2-C3-C4 123°; C2-C3-C4-O5 63°; C3-C4-O5-H16 -167°; C3-C4-C6-C7 171°; C6-C7-C8-O9 16°; hydrogen bond O5-H···O9 1.98 Å   2.56
4          C1-C2-C3-C4 -7°; C2-C3-C4-O5 175°; C3-C4-O5-H16 -168°; C3-C4-C6-C7 173°; C6-C7-C8-O9 17°; hydrogen bond O5-H···O9 1.97 Å   4.84
5          C1-C2-C3-C4 116°; C2-C3-C4-O5 170°; C3-C4-O5-H16 64°; C3-C4-C6-C7 -82°; C6-C7-C8-O9 -2°; hydrogen bond O5-H···O9 1.82 Å    5.75

CC#CC(=O)/C=C/[C@@H](O)B(O)O

conformer  shape                                                                                                                            relative energy (kJ/mol)
1          C3-C4-C6-C7 1°; C6-C7-C8-O9 135°; C7-C8-O9-H19 -58°; C7-C8-B10-O11 62°; C8-B10-O11-H20 180°; hydrogen bond O12-H···O9 2.12 Å     0.00
2          C3-C4-C6-C7 -179°; C6-C7-C8-O9 -7°; C7-C8-O9-H19 116°; C7-C8-B10-O11 62°; C8-B10-O11-H20 -178°; hydrogen bond O9-H···O12 2.15 Å  21.16
3          C3-C4-C6-C7 2°; C6-C7-C8-O9 144°; C7-C8-O9-H19 118°; C7-C8-B10-O11 -113°; C8-B10-O11-H20 -179°; hydrogen bond O9-H···O11 2.14 Å  24.25
4          C3-C4-C6-C7 1°; C6-C7-C8-O9 139°; C7-C8-O9-H19 -60°; C7-C8-B10-O11 -91°; C8-B10-O11-H20 179°                                     29.80